Computed conformers (gas phase, atoms numbered as in the SMILES, hydrogens last, ±0.1 kcal/mol):

FCC1C=CCC=C1

conformer: shape, ΔE (kcal/mol)
1: F1-C2-C3-C4 -173°, 0.00
2: F1-C2-C3-C4 63°, 0.92

CN(c1cccc2ccccc12)C(F)F

1: C1-N2-C3-C4 -100°; C1-N2-C13-F14 -63°, 0.00
2: C1-N2-C3-C4 28°; C1-N2-C13-F14 -52°, 0.19
3: C1-N2-C3-C4 -104°; C1-N2-C13-F14 -50°, 2.41
4: C1-N2-C3-C4 -69°; C1-N2-C13-F14 -56°, 4.38

C=CN(C)[C@]1(/N=C/c2ccc(CO)nc2)CCON[C@H](OC)C1

1: C1-C2-N3-C4 4°; C2-N3-C5-N6 150°; N3-C5-N6-C7 -27°; N6-C7-C8-C9 -1°; C10-C11-C12-O13 177°; hydrogen bond O13-H···N14 1.98 Å, 0.00
2: C1-C2-N3-C4 4°; C2-N3-C5-N6 148°; N3-C5-N6-C7 -26°; N6-C7-C8-C9 -179°; C10-C11-C12-O13 175°; hydrogen bond O13-H···N14 1.98 Å, 0.72
3: C1-C2-N3-C4 -7°; C2-N3-C5-N6 -63°; N3-C5-N6-C7 -28°; N6-C7-C8-C9 -178°; C10-C11-C12-O13 176°; hydrogen bond O13-H···N14 1.98 Å, 1.35
4: C1-C2-N3-C4 3°; C2-N3-C5-N6 -67°; N3-C5-N6-C7 -7°; N6-C7-C8-C9 0°; C10-C11-C12-O13 178°; hydrogen bond O13-H···N14 1.98 Å, 2.66
5: C1-C2-N3-C4 1°; C2-N3-C5-N6 68°; N3-C5-N6-C7 17°; N6-C7-C8-C9 -178°; C10-C11-C12-O13 -177°; hydrogen bond O13-H···N14 1.98 Å, 2.66